Computed electron affinities of radicals (isolated molecules, 298.15 K, machine-learned potential, ±0.5 kcal/mol)

radical,anion,electron affinity (kcal/mol)
COOC[NH],COOC[NH-],33.4
[CH2]C(=O)NCOOC,[CH2-]C(=O)NCOOC,42.9
[CH2]S(=O)(=O)COOC,[CH2-]S(=O)(=O)COOC,56.5
COOC[N]C(C)=O,COOC[N-]C(C)=O,68.6